Calculated positions (Å), a relaxed molecule. Atoms in no particular order

Positions:
C1 -1.094 0.678 -0.758
C2 -2.152 -0.163 -0.080
H3 -0.981 -1.369 1.058
F4 1.314 -0.067 1.693
O5 2.437 0.030 -0.232
N6 -1.743 -1.466 0.400
H7 1.701 -0.656 -1.989
F8 3.350 0.623 1.620
H9 -1.395 1.661 -1.105
C10 0.143 0.293 -0.934
C11 1.364 -0.130 -1.112
H12 -1.387 -2.024 -0.365
F13 1.767 1.858 0.854
C14 2.207 0.607 0.963
H15 -2.985 -0.287 -0.774
H16 -2.546 0.412 0.761

SMILES: NCC=C=COC(F)(F)F